Vibrations of COC(=O)C=C=COC(F)(F)F, C6H5F3O3 (calculated, isolated molecules, harmonic)

Frequencies (harmonic, cm-1): 30, 41, 46, 94, 111, 157, 178, 236, 272, 299, 371, 405, 448, 490, 583, 609, 625, 698, 707, 785, 822, 853, 878, 904, 1048, 1080, 1186, 1192, 1220, 1225, 1228, 1302, 1323, 1337, 1440, 1481, 1497, 1508, 1781, 2037, 3068, 3150, 3184, 3189, 3239
Zero-point energy: 69.1 kcal/mol
Entropy at 298.15 K (vibrations below 60 cm^-1 counted as 60): 457.4 J/(mol K)
Rotational constants (GHz): 1.884, 0.476, 0.453